# Calculated reaction enthalpies from bond strengths (isolated molecules, 298.15 K, bond dissociation enthalpies in kcal/mol, from a machine-learned potential, ±0.5 kcal/mol)

C=Cc1ccc(C(=O)OC)nc1 + N → CN + C=Cc1ccc(C(=O)O)nc1: ΔH -2.3 kcal/mol
  broken: C-O in C=Cc1ccc(C(=O)OC)nc1 87.4, N-H in N 107.2
  formed: C-N in CN 84.2, O-H in C=Cc1ccc(C(=O)O)nc1 112.7

N=Cc1ccccc1 + ClCl → N=CCl + Clc1ccccc1: ΔH -20.8 kcal/mol
  broken: C-C in N=Cc1ccccc1 104.6, Cl-Cl in ClCl 57.8
  formed: C-Cl in N=CCl 86.3, C-Cl in Clc1ccccc1 96.9

FC(F)(F)CCCBr + O → OCBr + CCC(F)(F)F: ΔH 11.0 kcal/mol
  broken: C-C in FC(F)(F)CCCBr 90.3, O-H in O 118.6
  formed: C-O in OCBr 95.0, C-H in CCC(F)(F)F 102.9